Reaction energies (computed, gas phase, 298.15 K, machine-learned potential, ±3 kJ/mol):

reaction	heat of reaction (kJ/mol)	Gibbs energy of reaction (kJ/mol)
CC(=O)c1cnccc1C(O)Cl + Cl -> CC(=O)c1cnccc1CO + ClCl	135	132
CC(=O)c1cnc([N+](=O)[O-])cc1CO + O -> CC(=O)c1cnccc1CO + O[N+](=O)[O-]	113	108